A distorted molecule: calculated positions (Å) and forces (eV/Å, ±0.009); atoms in the order of the SMILES, hydrogens last

N#CC/C=C/C(=O)OCC#N:

Energy above the relaxed shape: 0.479 eV

{"atoms": ["N", "C", "C", "C", "C", "C", "O", "O", "C", "C", "N", "H", "H", "H", "H", "H", "H"],
 "positions": [[-2.034, 2.518, 2.547], [-1.79, 1.341, 2.592], [-1.58, -0.117, 2.616], [-0.845, -0.561, 1.369], [-0.448, 0.18, 0.42], [0.283, -0.42, -0.691], [0.55, -1.576, -0.862], [0.614, 0.515, -1.671], [1.29, 0.037, -2.763], [2.747, -0.152, -2.483], [3.83, -0.325, -2.234], [-2.517, -0.595, 2.702], [-0.986, -0.359, 3.492], [-0.609, -1.638, 1.369], [-0.631, 1.227, 0.345], [1.234, 0.794, -3.527], [0.855, -0.891, -3.101]],
 "forces": [[1.058, -4.515, 0.146], [-1.275, 4.287, 0.04], [1.26, 1.277, -0.714], [-1.245, -3.284, 3.827], [1.262, 2.165, -3.055], [0.55, 0.033, -1.927], [0.021, -0.243, 0.41], [-1.105, 0.611, 2.303], [1.447, -0.403, -0.715], [-4.33, 0.257, -0.72], [3.734, -0.486, 0.773], [-1.058, -0.61, 0.095], [0.062, -0.127, 0.122], [-0.101, 0.574, -0.195], [-0.109, 0.602, 0.121], [-0.259, 0.175, -0.277], [0.087, -0.313, -0.232]]}